**Bonds broken and formed, calculated (gas phase, 298.15 K, bond dissociation enthalpies in kJ/mol, from a machine-learned potential, ±2 kJ/mol)**

C#Cc1ccc(C)cc1N(C)C + water, O → hydroxyacetylene, C#CO + Cc1cccc(N(C)C)c1; broken C-C in C#Cc1ccc(C)cc1N(C)C 577.2, O-H in water, O 496.4; formed C-O in hydroxyacetylene, C#CO 512.3, C-H in Cc1cccc(N(C)C)c1 466.4; ΔH 1073.6 - 978.7 = 94.9 kJ/mol